Computed tautomeric equilibria (gas phase, 298.15 K, from a machine-learned potential, ±0.9 kcal/mol):

tautomer A: tautomer B, ΔH (A to B) (kcal/mol), ΔG (A to B) (kcal/mol), B at equilibrium (%)
- OC(=NC1CCCCCC1)c1cccc2nnccc12: O=C(NC1CCCCCC1)c1cccc2nnccc12, -14.9, -15.0, >99